## Bond dissociation enthalpy by substituent (computed, isolated molecules, 298.15 K, from a machine-learned potential, ±0.5 kcal/mol)

substituent	molecule	product	bond dissociation enthalpy (kcal/mol)
bromo	O=[N+]([O-])CCCCCBr	O=[N+]([O-])CCC[CH]CBr + [H]	96.0
methylthio	CSCCCCC[N+](=O)[O-]	CSC[CH]CCC[N+](=O)[O-] + [H]	97.4
methylsulfonyl	CS(=O)(=O)CCCCC[N+](=O)[O-]	CS(=O)(=O)C[CH]CCC[N+](=O)[O-] + [H]	97.4
aminomethyl	NCCCCCC[N+](=O)[O-]	NCC[CH]CCC[N+](=O)[O-] + [H]	97.5
benzyl	O=[N+]([O-])CCCCCCc1ccccc1	O=[N+]([O-])CCC[CH]CCc1ccccc1 + [H]	97.8
mercapto	O=[N+]([O-])CCCCCS	O=[N+]([O-])CCC[CH]CS + [H]	97.8
chloro	O=[N+]([O-])CCCCCCl	O=[N+]([O-])CCC[CH]CCl + [H]	98.0
carbamoyl	NC(=O)CCCCC[N+](=O)[O-]	NC(=O)C[CH]CCC[N+](=O)[O-] + [H]	98.2
amino	NCCCCC[N+](=O)[O-]	NC[CH]CCC[N+](=O)[O-] + [H]	98.3
isopropyl	CC(C)CCCCC[N+](=O)[O-]	CC(C)C[CH]CCC[N+](=O)[O-] + [H]	98.3
dimethylamino	CN(C)CCCCC[N+](=O)[O-]	CN(C)C[CH]CCC[N+](=O)[O-] + [H]	98.4
formyl	O=CCCCCC[N+](=O)[O-]	O=CC[CH]CCC[N+](=O)[O-] + [H]	98.5
H	CCCCC[N+](=O)[O-]	C[CH]CCC[N+](=O)[O-] + [H]	98.6
tert-butyl	CC(C)(C)CCCCC[N+](=O)[O-]	CC(C)(C)C[CH]CCC[N+](=O)[O-] + [H]	98.6
methyl	CCCCCC[N+](=O)[O-]	CC[CH]CCC[N+](=O)[O-] + [H]	98.7
hydroxymethyl	O=[N+]([O-])CCCCCCO	O=[N+]([O-])CCC[CH]CCO + [H]	98.8
ethyl	CCCCCCC[N+](=O)[O-]	CCC[CH]CCC[N+](=O)[O-] + [H]	98.9
nitro	O=[N+]([O-])CCCCC[N+](=O)[O-]	O=[N+]([O-])C[CH]CCC[N+](=O)[O-] + [H]	99.1
cyclopropyl	O=[N+]([O-])CCCCCC1CC1	O=[N+]([O-])CCC[CH]CC1CC1 + [H]	99.2
fluoro	O=[N+]([O-])CCCCCF	O=[N+]([O-])CCC[CH]CF + [H]	99.3
acetoxy	CC(=O)OCCCCC[N+](=O)[O-]	CC(=O)OC[CH]CCC[N+](=O)[O-] + [H]	99.4
phenyl	O=[N+]([O-])CCCCCc1ccccc1	O=[N+]([O-])CCC[CH]Cc1ccccc1 + [H]	99.4
vinyl	C=CCCCCC[N+](=O)[O-]	C=CC[CH]CCC[N+](=O)[O-] + [H]	99.5
hydroxy	O=[N+]([O-])CCCCCO	O=[N+]([O-])CCC[CH]CO + [H]	99.5
methoxy	COCCCCC[N+](=O)[O-]	COC[CH]CCC[N+](=O)[O-] + [H]	99.5
acetyl	CC(=O)CCCCC[N+](=O)[O-]	CC(=O)C[CH]CCC[N+](=O)[O-] + [H]	99.6
cyano	N#CCCCCC[N+](=O)[O-]	N#CC[CH]CCC[N+](=O)[O-] + [H]	99.7
ethynyl	C#CCCCCC[N+](=O)[O-]	C#CC[CH]CCC[N+](=O)[O-] + [H]	99.9
trifluoromethyl	O=[N+]([O-])CCCCCC(F)(F)F	O=[N+]([O-])CCC[CH]CC(F)(F)F + [H]	100.2
methoxycarbonyl	COC(=O)CCCCC[N+](=O)[O-]	COC(=O)C[CH]CCC[N+](=O)[O-] + [H]	100.3
carboxy	O=C(O)CCCCC[N+](=O)[O-]	O=C(O)C[CH]CCC[N+](=O)[O-] + [H]	100.5